Reaction energies (computed, gas phase, 298.15 K, ±0.6 kcal/mol)

reaction,type,reaction enthalpy (kcal/mol),ΔG (kcal/mol),log10 K
CS(=O)c1ccc[nH]1 + O[N+](=O)[O-] -> CS(=O)c1ccc([N+](=O)[O-])[nH]1 + O,nitration of the aromatic ring with nitric acid,-28.7,-27.2,19.9
CS(=O)c1ccc[nH]1 + ClCl -> CS(=O)c1ccc(Cl)[nH]1 + Cl,chlorination of the aromatic ring,-26.4,-25.9,19.0
CS(=O)c1ccc[nH]1 + O[N+](=O)[O-] -> CS(=O)c1cc([N+](=O)[O-])c[nH]1 + O,nitration of the aromatic ring with nitric acid,-29.7,-28.2,20.7
CS(=O)c1ccc[nH]1 + ClCl -> O=S(CCl)c1ccc[nH]1 + Cl,chlorination of a saturated carbon,-24.8,-24.3,17.8
CS(=O)c1ccc[nH]1 + ClCl -> CS(=O)c1cc(Cl)c[nH]1 + Cl,chlorination of the aromatic ring,-26.8,-26.3,19.3
CSc1cc(C)no1 + ClCl -> CSc1onc(C)c1Cl + Cl,chlorination of the aromatic ring,-25.9,-25.5,18.7
CSc1cc(C)no1 + OO -> Cc1cc(S(C)=O)on1 + O,oxidation of the sulfur atom with hydrogen peroxide,-46.6,-45.1,33.1
CSc1cc(C)no1 + ClCl -> Cc1cc(SCCl)on1 + Cl,chlorination of a saturated carbon,-25.9,-25.1,18.4
CSc1cc(C)no1 + ClCl -> CSc1cc(CCl)no1 + Cl,chlorination of a saturated carbon,-25.1,-24.6,18.0
CSc1cc(C)no1 + O[N+](=O)[O-] -> CSc1onc(C)c1[N+](=O)[O-] + O,nitration of the aromatic ring with nitric acid,-28.1,-26.1,19.1
CSC1CN1C + OO -> CN1CC1S(C)=O + O,oxidation of the sulfur atom with hydrogen peroxide,-51.3,-49.8,36.5
CSC1CN1C + ClCl -> CSC1C(Cl)N1C + Cl,chlorination of a saturated carbon,-28.5,-28.1,20.6
CSC1CN1C + ClCl -> CSC1(Cl)CN1C + Cl,chlorination of a saturated carbon,-28.8,-28.0,20.5